# Conformers (calculated, isolated molecules, atoms numbered as in the SMILES, hydrogens last, ±0.4 kJ/mol)

## O=[N+]([O-])c1ccc(COC[SiH3])cc1

| conformer | shape | energy above the lowest (kJ/mol) |
| --- | --- | --- |
| 1 | O1-N2-C4-C5 -178°; C6-C7-C8-O9 43°; C7-C8-O9-C10 69°; C8-O9-C10-Si11 -179° | 0.00 |
| 2 | O1-N2-C4-C5 -1°; C6-C7-C8-O9 -47°; C7-C8-O9-C10 -69°; C8-O9-C10-Si11 -179° | 0.10 |
| 3 | O1-N2-C4-C5 -179°; C6-C7-C8-O9 -145°; C7-C8-O9-C10 -178°; C8-O9-C10-Si11 -177° | 1.78 |
| 4 | O1-N2-C4-C5 179°; C6-C7-C8-O9 -39°; C7-C8-O9-C10 -72°; C8-O9-C10-Si11 -86° | 6.82 |
| 5 | O1-N2-C4-C5 -2°; C6-C7-C8-O9 -11°; C7-C8-O9-C10 174°; C8-O9-C10-Si11 74° | 8.28 |

## O=[N+]([O-])c1ccc(COCc2ccco2)cc1

| conformer | shape | energy above the lowest (kJ/mol) |
| --- | --- | --- |
| 1 | O1-N2-C4-C5 179°; C6-C7-C8-O9 29°; C7-C8-O9-C10 85°; C8-O9-C10-C11 -67°; O9-C10-C11-C12 105° | 0.00 |
| 2 | O1-N2-C4-C5 0°; C6-C7-C8-O9 134°; C7-C8-O9-C10 -64°; C8-O9-C10-C11 -55°; O9-C10-C11-C12 115° | 0.36 |
| 3 | O1-N2-C4-C5 -179°; C6-C7-C8-O9 -169°; C7-C8-O9-C10 -179°; C8-O9-C10-C11 67°; O9-C10-C11-C12 -112° | 3.12 |
| 4 | O1-N2-C4-C5 180°; C6-C7-C8-O9 -33°; C7-C8-O9-C10 170°; C8-O9-C10-C11 -67°; O9-C10-C11-C12 119° | 3.64 |

## OB(O)COCBr

| conformer | shape | energy above the lowest (kJ/mol) |
| --- | --- | --- |
| 1 | H8-O1-B2-O3 -1°; O1-B2-O3-H9 -180°; O1-B2-C4-O5 175°; B2-C4-O5-C6 -179°; C4-O5-C6-Br7 -72°; hydrogen bond O3-H···O5 2.20 Å | 0.00 |
| 2 | H8-O1-B2-O3 2°; O1-B2-O3-H9 -176°; O1-B2-C4-O5 -173°; B2-C4-O5-C6 90°; C4-O5-C6-Br7 75°; hydrogen bond O3-H···O5 2.29 Å | 10.78 |
| 3 | H8-O1-B2-O3 177°; O1-B2-O3-H9 176°; O1-B2-C4-O5 168°; B2-C4-O5-C6 -82°; C4-O5-C6-Br7 -74° | 20.06 |
| 4 | H8-O1-B2-O3 0°; O1-B2-O3-H9 -1°; O1-B2-C4-O5 -2°; B2-C4-O5-C6 -178°; C4-O5-C6-Br7 -72° | 26.39 |
| 5 | H8-O1-B2-O3 -1°; O1-B2-O3-H9 0°; O1-B2-C4-O5 -5°; B2-C4-O5-C6 73°; C4-O5-C6-Br7 72° | 26.43 |

13
OB(O)COCBr conformer 1, 0.00 kJ/mol
O -0.796 2.413 -1.109
B -0.542 1.082 -1.056
O -0.740 0.299 -2.146
C -0.008 0.471 0.300
O 0.075 -0.951 0.139
C 0.499 -1.623 1.250
Br 2.426 -1.360 1.620
H -1.103 2.686 -1.976
H -0.519 -0.616 -1.951
H -0.670 0.709 1.139
H 0.981 0.868 0.546
H 0.391 -2.687 1.082
H 0.006 -1.292 2.162

13
OB(O)COCBr conformer 2, 10.78 kJ/mol
O -0.575 -0.387 2.496
B 0.045 0.110 1.397
O 1.381 0.359 1.414
C -0.820 0.419 0.107
O 0.024 0.774 -1.008
C 0.399 -0.298 -1.770
Br -1.064 -0.967 -2.923
H 0.026 -0.492 3.237
H 1.661 0.758 0.586
H -1.463 1.282 0.284
H -1.482 -0.402 -0.175
H 1.174 0.014 -2.459
H 0.692 -1.169 -1.185

13
OB(O)COCBr conformer 3, 20.06 kJ/mol
O 1.776 -1.157 1.507
B 0.673 -0.435 1.180
O -0.428 -0.615 1.949
C 0.651 0.611 -0.019
O -0.688 1.027 -0.343
C -1.352 0.141 -1.147
Br -0.710 0.173 -3.019
H 2.513 -1.025 0.913
H -1.134 -0.025 1.676
H 1.146 0.250 -0.925
H 1.175 1.521 0.277
H -1.230 -0.899 -0.845
H -2.392 0.433 -1.205

13
OB(O)COCBr conformer 4, 26.39 kJ/mol
O -0.269 0.526 -2.152
B 0.599 -0.148 -1.355
O 1.714 -0.809 -1.785
C 0.341 -0.204 0.199
O -0.816 0.546 0.559
C -1.060 0.571 1.898
Br -1.707 -1.174 2.603
H -0.060 0.514 -3.087
H 1.870 -0.787 -2.729
H 1.216 0.177 0.740
H 0.215 -1.246 0.514
H -1.869 1.260 2.097
H -0.175 0.775 2.498

## OB(O)COCOC(F)(F)F

| conformer | shape | energy above the lowest (kJ/mol) |
| --- | --- | --- |
| 1 | H12-O1-B2-O3 0°; O1-B2-O3-H13 -180°; O1-B2-C4-O5 -177°; B2-C4-O5-C6 180°; C4-O5-C6-O7 67°; hydrogen bond O3-H···O5 2.19 Å | 0.00 |
| 2 | H12-O1-B2-O3 1°; O1-B2-O3-H13 -180°; O1-B2-C4-O5 -177°; B2-C4-O5-C6 -179°; C4-O5-C6-O7 73°; hydrogen bond O3-H···O5 2.19 Å | 3.40 |
| 3 | H12-O1-B2-O3 176°; O1-B2-O3-H13 -2°; O1-B2-C4-O5 -5°; B2-C4-O5-C6 93°; C4-O5-C6-O7 -80°; hydrogen bond O1-H···O7 2.26 Å | 7.58 |

17
OB(O)COCOC(F)(F)F conformer 1, 0.00 kJ/mol
O 0.768 2.479 2.395
B 0.853 1.865 1.187
O 1.270 2.549 0.093
C 0.451 0.340 1.089
O 0.697 -0.093 -0.257
C 0.389 -1.414 -0.481
O -1.020 -1.673 -0.392
C -1.729 -1.458 -1.511
F -2.997 -1.718 -1.252
F -1.638 -0.203 -1.955
F -1.336 -2.249 -2.517
H 1.027 3.401 2.349
H 1.272 1.981 -0.682
H -0.604 0.201 1.339
H 1.032 -0.272 1.787
H 0.816 -2.064 0.281
H 0.749 -1.674 -1.472

17
OB(O)COCOC(F)(F)F conformer 2, 3.40 kJ/mol
O -1.711 -1.139 2.783
B -0.861 -1.437 1.769
O -0.202 -2.622 1.745
C -0.658 -0.369 0.623
O 0.220 -0.938 -0.360
C 0.501 -0.106 -1.411
O 1.393 0.940 -0.971
C 1.067 2.181 -1.344
F 0.983 2.311 -2.674
F -0.117 2.573 -0.853
F 1.991 3.011 -0.901
H -1.758 -1.842 3.434
H 0.361 -2.680 0.967
H -1.611 -0.100 0.154
H -0.226 0.551 1.022
H 1.029 -0.686 -2.159
H -0.401 0.351 -1.824

17
OB(O)COCOC(F)(F)F conformer 3, 7.58 kJ/mol
O 0.066 -1.683 -1.255
B 0.636 -1.702 -0.026
O 0.620 -2.843 0.712
C 1.373 -0.454 0.615
O 1.482 0.680 -0.269
C 0.487 1.606 -0.170
O -0.699 1.161 -0.888
C -1.827 1.066 -0.173
F -2.788 0.623 -0.959
F -1.709 0.224 0.863
F -2.204 2.242 0.339
H 0.092 -0.808 -1.652
H 0.156 -3.553 0.264
H 0.894 -0.150 1.551
H 2.397 -0.727 0.866
H 0.819 2.503 -0.681
H 0.205 1.815 0.864

## OB(O)COCc1ccc(F)cc1

| conformer | shape | energy above the lowest (kJ/mol) |
| --- | --- | --- |
| 1 | H14-O1-B2-O3 0°; O1-B2-O3-H15 179°; O1-B2-C4-O5 -179°; B2-C4-O5-C6 177°; C4-O5-C6-C7 67°; hydrogen bond O3-H···O5 2.16 Å | 0.00 |
| 2 | H14-O1-B2-O3 180°; O1-B2-O3-H15 179°; O1-B2-C4-O5 -2°; B2-C4-O5-C6 175°; C4-O5-C6-C7 66°; hydrogen bond O1-H···O5 2.15 Å | 10.26 |
| 3 | H14-O1-B2-O3 -180°; O1-B2-O3-H15 180°; O1-B2-C4-O5 -180°; B2-C4-O5-C6 179°; C4-O5-C6-C7 -180°; hydrogen bond O3-H···O5 2.14 Å | 12.34 |
| 4 | H14-O1-B2-O3 0°; O1-B2-O3-H15 1°; O1-B2-C4-O5 -176°; B2-C4-O5-C6 -75°; C4-O5-C6-C7 -69° | 32.43 |
| 5 | H14-O1-B2-O3 -2°; O1-B2-O3-H15 0°; O1-B2-C4-O5 175°; B2-C4-O5-C6 -76°; C4-O5-C6-C7 169° | 33.01 |

## OB(O)COCc1ccncc1

| conformer | shape | energy above the lowest (kJ/mol) |
| --- | --- | --- |
| 1 | H13-O1-B2-O3 0°; O1-B2-O3-H14 179°; O1-B2-C4-O5 179°; B2-C4-O5-C6 177°; C4-O5-C6-C7 70°; hydrogen bond O3-H···O5 2.15 Å | 0.00 |
| 2 | H13-O1-B2-O3 2°; O1-B2-O3-H14 -178°; O1-B2-C4-O5 -168°; B2-C4-O5-C6 84°; C4-O5-C6-C7 -177°; hydrogen bond O3-H···O5 2.28 Å | 9.30 |
| 3 | H13-O1-B2-O3 180°; O1-B2-O3-H14 179°; O1-B2-C4-O5 179°; B2-C4-O5-C6 179°; C4-O5-C6-C7 71°; hydrogen bond O3-H···O5 2.15 Å | 10.41 |